## Calculated vibrations (gas phase, harmonic)

### O/C=C\OC(F)(F)F, C3H3F3O2

Frequencies (harmonic, cm-1): 29, 79, 182, 237, 411, 442, 473, 548, 579, 628, 682, 736, 764, 910, 921, 1057, 1138, 1220, 1236, 1266, 1313, 1375, 1421, 1742, 3242, 3266, 3795
Zero-point energy: 178 kJ/mol
Entropy at 298.15 K (vibrations below 60 cm^-1 counted as 60): 362.4 J/(mol K)
Rotational constants (GHz): 4.259, 1.261, 1.178

### O/C=C/Oc1ccccc1, C8H8O2

Frequencies (harmonic, cm-1): 47, 64, 157, 223, 305, 341, 356, 395, 420, 512, 591, 599, 631, 703, 767, 807, 835, 845, 907, 935, 980, 998, 1017, 1044, 1098, 1112, 1159, 1172, 1188, 1270, 1275, 1322, 1330, 1354, 1387, 1492, 1530, 1640, 1650, 1738, 3149, 3185, 3193, 3206, 3212, 3215, 3232, 3829
Zero-point energy: 373 kJ/mol
Entropy at 298.15 K (vibrations below 60 cm^-1 counted as 60): 390.7 J/(mol K)
Rotational constants (GHz): 4.262, 0.649, 0.574

### Br/C=C/OCC1CC1, C6H9BrO

Frequencies (harmonic, cm-1): 50, 87, 107, 165, 225, 240, 315, 377, 430, 543, 746, 780, 821, 837, 859, 932, 948, 959, 1012, 1049, 1058, 1081, 1136, 1196, 1202, 1216, 1227, 1262, 1295, 1346, 1380, 1454, 1477, 1516, 1524, 1660, 3002, 3050, 3147, 3153, 3180, 3214, 3235, 3248, 3256
Zero-point energy: 365 kJ/mol
Entropy at 298.15 K (vibrations below 60 cm^-1 counted as 60): 398.4 J/(mol K)
Rotational constants (GHz): 6.908, 0.373, 0.364

### Br/C=C/OCCc1ccccc1, C10H11BrO

Frequencies (harmonic, cm-1): 21, 40, 68, 82, 137, 188, 204, 280, 308, 324, 348, 411, 486, 556, 599, 629, 712, 748, 765, 818, 826, 843, 860, 927, 954, 988, 1006, 1006, 1020, 1045, 1050, 1096, 1112, 1174, 1199, 1205, 1225, 1232, 1261, 1313, 1324, 1335, 1351, 1363, 1422, 1488, 1500, 1524, 1534, 1633, 1655, 1663, 3010, 3057, 3059, 3112, 3170, 3170, 3187, 3197, 3209, 3214, 3253
Zero-point energy: 487 kJ/mol
Entropy at 298.15 K (vibrations below 60 cm^-1 counted as 60): 462.3 J/(mol K)
Rotational constants (GHz): 1.833, 0.180, 0.174

### C#C/C=C/OCC(C)C, C8H12O

Frequencies (harmonic, cm-1): 49, 93, 99, 150, 185, 220, 243, 258, 294, 355, 430, 438, 475, 490, 584, 637, 666, 806, 858, 931, 938, 962, 968, 994, 1015, 1060, 1168, 1195, 1213, 1244, 1286, 1312, 1335, 1358, 1381, 1409, 1420, 1433, 1495, 1499, 1512, 1517, 1522, 1674, 2161, 2999, 3030, 3031, 3039, 3056, 3102, 3107, 3119, 3132, 3207, 3210, 3466
Zero-point energy: 471 kJ/mol
Entropy at 298.15 K (vibrations below 60 cm^-1 counted as 60): 419.8 J/(mol K)
Rotational constants (GHz): 5.206, 0.589, 0.552

### C#C/C=C\OCC(C)C, C8H12O

Frequencies (harmonic, cm-1): 26, 50, 92, 120, 217, 241, 252, 284, 320, 330, 395, 426, 503, 568, 603, 652, 744, 756, 837, 899, 928, 936, 944, 965, 986, 1060, 1150, 1163, 1206, 1212, 1263, 1324, 1344, 1378, 1407, 1408, 1424, 1438, 1495, 1497, 1508, 1512, 1519, 1685, 2158, 3015, 3021, 3030, 3032, 3098, 3102, 3107, 3117, 3128, 3152, 3210, 3465
Zero-point energy: 471 kJ/mol
Entropy at 298.15 K (vibrations below 60 cm^-1 counted as 60): 421.8 J/(mol K)
Rotational constants (GHz): 3.454, 0.779, 0.701